Calculated positions (Å) and forces (eV/Å, ±0.009), one bond to hydrogen stretched or pressed. Atoms in the order of the SMILES, hydrogens last

molecule             bond    relaxed length (Å)  length (Å)  force on H, away from its neighbour (eV/Å)  energy above the relaxed shape (eV)
C=CC[C@@H](N)C(=O)O  C3–H12  1.09                1.20        -2.64                                       0.16

C=CC[C@@H](N)C(=O)O

atom  x (Å)  y (Å)  z (Å)  Fx (eV/Å)  Fy (eV/Å)  Fz (eV/Å)
C1    0.86   -2.09  -0.96  -0.02      0.02       0.03
C2    -0.19  -1.39  -0.52  -0.08      -0.03      0.03
C3    -0.25  -0.75  0.83   -2.04      -0.55      1.04
C4    -0.17  0.78   0.73   -0.07      -0.02      0.04
N5    1.05   1.29   0.10   -0.01      -0.03      0.01
C6    -1.39  1.33   -0.01  -0.01      -0.01      -0.01
O7    -2.50  0.90   0.15   -0.03      0.02       0.00
O8    -1.13  2.35   -0.83  0.00       0.00       0.00
H9    0.86   -2.52  -1.95  0.00       0.01       0.00
H10   1.72   -2.27  -0.34  0.00       -0.01      0.00
H11   -1.04  -1.24  -1.16  0.02       0.00       0.01
H12   -1.28  -1.03  1.37   2.28       0.61       -1.19
H13   0.57   -1.10  1.45   -0.05      -0.03      0.05
H14   -0.23  1.20   1.74   0.00       0.00       0.01
H15   1.78   1.44   0.79   0.00       0.00       0.01
H16   1.40   0.61   -0.57  0.00       0.00       -0.01
H17   -0.16  2.46   -0.78  0.01       0.01       -0.01